## Computed bond dissociation enthalpies (gas phase, 298.15 K, machine-learned potential, ±0.5 kcal/mol)

### CC#CC(CS(C)=O)C(=O)O

bond: radicals formed; bond dissociation enthalpy (kcal/mol)
C-C: [CH3] + [C]#CC(CS(C)=O)C(=O)O; 126.7
C-C: [C]#CC + CS(=O)C[CH]C(=O)O; 113.0
O-H: CC#CC(CS(C)=O)C([O])=O + [H]; 109.8
C-O: CC#CC([C]=O)CS(C)=O + [OH]; 109.3
C-H: [CH2]S(=O)CC(C#CC)C(=O)O + [H]; 100.8
C-H: CC#CC([CH]S(C)=O)C(=O)O + [H]; 97.6
C-H: [CH2]C#CC(CS(C)=O)C(=O)O + [H]; 91.5
C-H: CC#C[C](CS(C)=O)C(=O)O + [H]; 80.6
C-C: CC#C[CH]CS(C)=O + O=[C]O; 76.9
C-C: CC#C[CH]C(=O)O + [CH2]S(C)=O; 72.9
C-S: [CH2]C(C#CC)C(=O)O + C[S]=O; 55.8
C-S: CC#CC(C[S]=O)C(=O)O + [CH3]; 54.4

### CC#CCC(C(=O)O)C1CO1

C-C: [CH3] + [C]#CCC(C(=O)O)C1CO1; 126.0
C-C: [C]#CC + [CH2]C(C(=O)O)C1CO1; 125.6
O-H: CC#CCC(C([O])=O)C1CO1 + [H]; 110.1
C-O: CC#CCC([C]=O)C1CO1 + [OH]; 109.6
C-H: CC#CCC([C]1CO1)C(=O)O + [H]; 104.0
C-H: CC#CCC(C(=O)O)C1[CH]O1 + [H]; 104.0
C-H: [CH2]C#CCC(C(=O)O)C1CO1 + [H]; 91.3
C-C: CC#CC[CH]C1CO1 + O=[C]O; 90.6
C-H: CC#CC[C](C(=O)O)C1CO1 + [H]; 90.6
C-H: CC#C[CH]C(C(=O)O)C1CO1 + [H]; 90.1
C-C: CC#CC[CH]C(=O)O + [CH]1CO1; 89.7
C-C: [CH2]C#CC + O=C(O)[CH]C1CO1; 70.3

### CC(=O)C(C)C(=O)O

O-H: CC(=O)C(C)C([O])=O + [H]; 109.4
C-O: CC(=O)C(C)[C]=O + [OH]; 108.0
C-H: [CH2]C(C(C)=O)C(=O)O + [H]; 101.5
C-H: [CH2]C(=O)C(C)C(=O)O + [H]; 96.0
C-H: C[C](C(C)=O)C(=O)O + [H]; 87.8
C-C: [CH3] + CC([C]=O)C(=O)O; 85.3
C-C: C[CH]C(C)=O + O=[C]O; 80.9
C-C: CC(=O)[CH]C(=O)O + [CH3]; 79.8
C-C: C[C]=O + C[CH]C(=O)O; 73.6